Conformers, calculated (isolated molecules, atoms numbered as in the SMILES, hydrogens last, ±0.1 kcal/mol):

Cc1cc(C)c(C(=O)O)c(NCN2CC[C@@H](C)[C@@H]([N+](=O)[O-])C2)c1

{"conformer": "1", "shape": "C4-C6-C7-O8 -179°; C6-C7-O9-H31 180°; C6-C10-N11-C12 -170°; C10-N11-C12-N13 -76°; N11-C12-N13-C14 -65°; C12 on N13 axial; C17 on C16 axial; N19 on C18 equatorial; hydrogen bond N11-H···O8 1.79 Å", "relative_energy_kcal_per_mol": 0.00}
{"conformer": "2", "shape": "C4-C6-C7-O8 -160°; C6-C7-O9-H31 179°; C6-C10-N11-C12 -174°; C10-N11-C12-N13 -176°; N11-C12-N13-C14 -166°; C12 on N13 equatorial; C17 on C16 equatorial; N19 on C18 axial; hydrogen bond N11-H···O8 1.86 Å", "relative_energy_kcal_per_mol": 0.04}
{"conformer": "3", "shape": "C4-C6-C7-O8 166°; C6-C7-O9-H31 -179°; C6-C10-N11-C12 172°; C10-N11-C12-N13 76°; N11-C12-N13-C14 -172°; C12 on N13 axial; C17 on C16 axial; N19 on C18 equatorial; hydrogen bond N11-H···O8 1.81 Å", "relative_energy_kcal_per_mol": 0.26}
{"conformer": "4", "shape": "C4-C6-C7-O8 -175°; C6-C7-O9-H31 180°; C6-C10-N11-C12 -173°; C10-N11-C12-N13 -75°; N11-C12-N13-C14 -174°; C12 on N13 axial; C17 on C16 equatorial; N19 on C18 axial; hydrogen bond N11-H···O8 1.80 Å", "relative_energy_kcal_per_mol": 0.28}
{"conformer": "5", "shape": "C4-C6-C7-O8 -34°; C6-C7-O9-H31 179°; C6-C10-N11-C12 176°; C10-N11-C12-N13 178°; N11-C12-N13-C14 -72°; C12 on N13 equatorial; C17 on C16 equatorial; N19 on C18 axial", "relative_energy_kcal_per_mol": 1.24}

Cc1cc(C)c(C(=O)O)c(NCN2CC[C@@H](C)[C@H]([N+](=O)[O-])C2)c1

{"conformer": "1", "shape": "C4-C6-C7-O8 171°; C6-C7-O9-H31 -179°; C6-C10-N11-C12 178°; C10-N11-C12-N13 177°; N11-C12-N13-C14 66°; C12 on N13 equatorial; C17 on C16 equatorial; N19 on C18 equatorial; hydrogen bond N11-H···O8 1.79 Å", "relative_energy_kcal_per_mol": 0.00}
{"conformer": "2", "shape": "C4-C6-C7-O8 27°; C6-C7-O9-H31 180°; C6-C10-N11-C12 -172°; C10-N11-C12-N13 63°; N11-C12-N13-C14 -175°; C12 on N13 equatorial; C17 on C16 equatorial; N19 on C18 equatorial", "relative_energy_kcal_per_mol": 0.73}
{"conformer": "3", "shape": "C4-C6-C7-O8 30°; C6-C7-O9-H31 -180°; C6-C10-N11-C12 -170°; C10-N11-C12-N13 95°; N11-C12-N13-C14 -66°; C12 on N13 equatorial; C17 on C16 equatorial; N19 on C18 equatorial", "relative_energy_kcal_per_mol": 2.58}
{"conformer": "4", "shape": "C4-C6-C7-O8 -28°; C6-C7-O9-H31 179°; C6-C10-N11-C12 170°; C10-N11-C12-N13 -177°; N11-C12-N13-C14 67°; C12 on N13 equatorial; C17 on C16 equatorial; N19 on C18 equatorial", "relative_energy_kcal_per_mol": 2.71}
{"conformer": "5", "shape": "C4-C6-C7-O8 -29°; C6-C7-O9-H31 -179°; C6-C10-N11-C12 166°; C10-N11-C12-N13 -59°; N11-C12-N13-C14 176°; C12 on N13 axial; C17 on C16 equatorial; N19 on C18 equatorial", "relative_energy_kcal_per_mol": 3.25}

CP(C)CBS

{"conformer": "1", "shape": "C1-P2-C4-B5 -178°; P2-C4-B5-S6 104°; C4-B5-S6-H16 3°", "relative_energy_kcal_per_mol": 0.00}
{"conformer": "2", "shape": "C1-P2-C4-B5 74°; P2-C4-B5-S6 -110°; C4-B5-S6-H16 178°", "relative_energy_kcal_per_mol": 0.05}
{"conformer": "3", "shape": "C1-P2-C4-B5 -40°; P2-C4-B5-S6 106°; C4-B5-S6-H16 2°", "relative_energy_kcal_per_mol": 0.52}
{"conformer": "4", "shape": "C1-P2-C4-B5 38°; P2-C4-B5-S6 -112°; C4-B5-S6-H16 177°", "relative_energy_kcal_per_mol": 0.70}

O=C(O)c1nnn[nH]1

{"conformer": "1", "shape": "O1-C2-O3-H9 -180°; O1-C2-C4-N5 -180°; hydrogen bond O3-H···N5 2.24 Å", "relative_energy_kcal_per_mol": 0.00}
{"conformer": "2", "shape": "O1-C2-O3-H9 0°; O1-C2-C4-N5 180°", "relative_energy_kcal_per_mol": 0.85}
{"conformer": "3", "shape": "O1-C2-O3-H9 0°; O1-C2-C4-N5 0°", "relative_energy_kcal_per_mol": 2.60}

CC(C)C[C@@](N)(O)Cl

{"conformer": "1", "shape": "C1-C2-C4-C5 -62°; C2-C4-C5-N6 -53°; C4-C5-N6-H18 -55°; C4-C5-O7-H20 64°", "relative_energy_kcal_per_mol": 0.00}
{"conformer": "2", "shape": "C1-C2-C4-C5 -175°; C2-C4-C5-N6 172°; C4-C5-N6-H18 49°; C4-C5-O7-H20 -167°", "relative_energy_kcal_per_mol": 1.16}

N[C@@H](C(=O)c1cnc[nH]1)c1nc[nH]c1O[C@@]1(S)C[C@@H]2CCO[C@@H]21

{"conformer": "1", "shape": "H24-N1-C2-C3 -161°; N1-C2-C3-O4 -131°; C2-C3-C5-C6 170°; N1-C2-C10-N11 -10°; N13-C14-O15-C16 -60°; hydrogen bond N9-H···N1 2.28 Å", "relative_energy_kcal_per_mol": 0.00}
{"conformer": "2", "shape": "H24-N1-C2-C3 162°; N1-C2-C3-O4 154°; C2-C3-C5-C6 -170°; N1-C2-C10-N11 -32°; N13-C14-O15-C16 -53°; hydrogen bond N9-H···N1 2.02 Å", "relative_energy_kcal_per_mol": 1.24}
{"conformer": "3", "shape": "H24-N1-C2-C3 -41°; N1-C2-C3-O4 14°; C2-C3-C5-C6 0°; N1-C2-C10-N11 139°; N13-C14-O15-C16 -65°", "relative_energy_kcal_per_mol": 1.67}
{"conformer": "4", "shape": "H24-N1-C2-C3 160°; N1-C2-C3-O4 157°; C2-C3-C5-C6 -170°; N1-C2-C10-N11 -24°; N13-C14-O15-C16 -50°; hydrogen bond N9-H···N1 2.01 Å", "relative_energy_kcal_per_mol": 2.62}
{"conformer": "5", "shape": "H24-N1-C2-C3 75°; N1-C2-C3-O4 -163°; C2-C3-C5-C6 -3°; N1-C2-C10-N11 83°; N13-C14-O15-C16 -69°", "relative_energy_kcal_per_mol": 3.05}